Calculated geometry (gas phase, Å, at the energy minimum)

**CP(C)[C@]1(/C=N/O)SCC[C@H]2NCCCS[C@H]2[C@H]1/C=N\O, C13H24N3O2PS2**

Rotational constants (GHz): 0.363, 0.196, 0.185

45
C13H24N3O2PS2
C -0.100 -1.079 -4.319
P -0.586 0.235 -3.141
C 0.643 1.505 -3.672
C 0.109 -0.437 -1.506
C 1.527 -0.887 -1.648
N 1.793 -2.093 -1.958
O 3.177 -2.261 -2.118
S -0.898 -1.930 -1.174
C -2.415 -1.227 -0.480
C -2.367 -1.135 1.037
C -1.549 0.003 1.631
N -1.554 -0.213 3.072
C -0.630 0.553 3.902
C 0.712 -0.137 4.175
C 1.688 -0.247 3.012
S 1.050 -1.074 1.527
C -0.132 0.220 1.061
C -0.099 0.653 -0.430
C 0.884 1.788 -0.565
N 0.693 2.982 -0.153
O -0.574 3.119 0.443
H -0.585 -2.014 -4.051
H 0.978 -1.231 -4.358
H -0.454 -0.771 -5.304
H 1.671 1.141 -3.643
H 0.400 1.752 -4.707
H 0.557 2.416 -3.086
H 2.339 -0.175 -1.548
H 3.252 -3.205 -2.279
H -3.190 -1.933 -0.776
H -2.655 -0.283 -0.970
H -1.967 -2.082 1.412
H -3.381 -1.037 1.430
H -2.073 0.946 1.428
H -1.407 -1.199 3.247
H -1.109 0.726 4.868
H -0.484 1.540 3.458
H 0.497 -1.140 4.553
H 1.216 0.401 4.985
H 2.052 0.739 2.714
H 2.555 -0.835 3.314
H 0.234 1.094 1.596
H -1.078 1.101 -0.623
H 1.858 1.658 -1.015
H -0.595 4.054 0.659

**CP(C)[C@]1(C=O)SCC[C@H]2O[C@H]3SSC[C@@H]3C[C@@H](CN)[C@H]21, C14H24NO2PS3**

Rotational constants (GHz): 0.398, 0.147, 0.136

45
C14H24NO2PS3
C 3.184 1.289 -0.573
P 2.718 -0.245 -1.485
C 4.187 -1.280 -1.116
C 1.410 -1.055 -0.360
C 2.093 -1.350 0.941
O 2.492 -2.434 1.290
S 0.972 -2.630 -1.147
C 0.142 -1.941 -2.601
C -0.986 -0.993 -2.238
C -0.535 0.211 -1.424
O -1.736 0.956 -1.209
C -1.619 2.042 -0.326
S -2.522 3.521 -0.931
S -3.837 3.658 0.667
C -2.644 2.881 1.785
C -2.158 1.644 1.049
C -1.143 0.813 1.829
C -0.661 -0.466 1.119
C -1.802 -1.470 0.877
N -2.480 -1.937 2.079
C 0.217 -0.097 -0.111
H 2.386 2.028 -0.624
H 3.465 1.126 0.467
H 4.045 1.708 -1.096
H 4.534 -1.200 -0.087
H 4.985 -0.961 -1.786
H 3.950 -2.320 -1.332
H 2.253 -0.458 1.576
H -0.246 -2.806 -3.136
H 0.880 -1.453 -3.237
H -1.440 -0.604 -3.152
H -1.761 -1.528 -1.696
H 0.143 0.811 -2.046
H -0.579 2.372 -0.269
H -1.832 3.574 2.009
H -3.173 2.627 2.704
H -3.040 1.035 0.836
H -1.584 0.538 2.790
H -0.273 1.436 2.062
H 0.002 -0.958 1.840
H -2.552 -1.036 0.219
H -1.394 -2.343 0.371
H -1.826 -2.362 2.723
H -2.937 -1.181 2.570
H 0.700 0.841 0.181

**CP(C)[C@]1(C=O)SCC[C@H]2O[C@@H]3SSC[C@H]3C[C@@H](CN)[C@@H]21, C14H24NO2PS3**

Rotational constants (GHz): 0.335, 0.175, 0.168

45
C14H24NO2PS3
C -3.953 0.175 0.283
P -2.223 0.652 -0.122
C -2.460 0.883 -1.939
C -1.301 -0.993 -0.048
C -1.731 -1.896 -1.178
O -0.994 -2.345 -2.025
S -1.927 -1.820 1.474
C -0.441 -2.771 1.885
C 0.731 -1.858 2.246
C 0.696 -0.560 1.451
O 2.020 -0.031 1.488
C 2.127 1.356 1.394
S 2.005 2.139 3.057
S 2.131 4.007 2.188
C 1.256 3.558 0.634
C 1.045 2.047 0.568
C 0.959 1.559 -0.874
C 0.860 0.033 -1.102
C 2.243 -0.502 -1.513
N 2.215 -1.940 -1.758
C 0.240 -0.846 0.010
H -4.566 1.054 0.080
H -4.333 -0.656 -0.309
H -4.047 -0.059 1.341
H -2.981 0.054 -2.417
H -1.510 1.041 -2.444
H -3.061 1.784 -2.066
H -2.806 -2.143 -1.178
H -0.731 -3.404 2.721
H -0.204 -3.423 1.046
H 1.668 -2.367 2.015
H 0.725 -1.626 3.311
H 0.013 0.134 1.944
H 3.125 1.577 1.009
H 0.304 4.082 0.581
H 1.898 3.903 -0.176
H 0.092 1.844 1.055
H 0.101 2.062 -1.324
H 1.837 1.920 -1.421
H 0.231 -0.123 -1.982
H 2.966 -0.310 -0.720
H 2.552 0.078 -2.391
H 1.503 -2.173 -2.439
H 3.105 -2.256 -2.118
H 0.623 -1.839 -0.234

**CP(C)[C@]1(CB(O)O)CC[C@H]2N[C@H]21, C8H17BNO2P**

Rotational constants (GHz): 0.873, 0.670, 0.463

30
C8H17BNO2P
C -1.333 2.164 1.025
P -0.940 0.392 1.299
C -2.520 -0.345 0.718
C 0.215 0.034 -0.130
C 1.460 0.931 0.044
B 2.265 0.726 1.390
O 2.329 1.749 2.286
O 2.944 -0.424 1.678
C -0.382 0.167 -1.555
C -0.835 -1.236 -1.999
C -0.040 -2.194 -1.144
N 1.419 -2.001 -1.095
C 0.564 -1.442 -0.028
H -1.592 2.388 -0.011
H -2.184 2.417 1.657
H -0.493 2.783 1.334
H -2.422 -1.427 0.637
H -2.851 0.061 -0.239
H -3.284 -0.135 1.466
H 1.176 1.979 -0.069
H 2.140 0.713 -0.789
H 2.848 1.510 3.057
H 2.864 -1.095 0.996
H 0.390 0.548 -2.227
H -1.197 0.889 -1.598
H -0.675 -1.399 -3.065
H -1.897 -1.388 -1.803
H -0.363 -3.221 -1.043
H 1.684 -1.264 -1.743
H 0.713 -1.881 0.950

**CP(C)[C@]1(CB(O)O)CC[C@@H]2N[C@@H]21, C8H17BNO2P**

Rotational constants (GHz): 0.806, 0.650, 0.475

30
C8H17BNO2P
C -2.356 1.170 0.861
P -1.449 -0.419 0.927
C -0.833 -0.359 2.654
C 0.106 -0.093 -0.042
C 0.926 -1.404 -0.092
B 0.324 -2.643 -0.899
O 1.139 -3.457 -1.636
O -0.983 -2.997 -0.893
C 0.995 1.064 0.466
C 1.755 1.568 -0.776
C 0.821 1.285 -1.930
N -0.574 1.708 -1.767
C -0.206 0.315 -1.476
H -2.702 1.360 -0.154
H -1.763 2.017 1.210
H -3.231 1.080 1.504
H -0.167 -1.198 2.847
H -0.311 0.573 2.875
H -1.685 -0.452 3.327
H 1.912 -1.160 -0.503
H 1.122 -1.739 0.934
H 2.049 -3.166 -1.636
H -1.519 -2.414 -0.338
H 1.668 0.726 1.252
H 0.396 1.870 0.893
H 2.018 2.623 -0.696
H 2.682 1.012 -0.918
H 1.192 1.305 -2.944
H -0.680 2.240 -0.912
H -0.649 -0.417 -2.139

**CP(C)[C@]1(C[C@](O)(C#N)c2nccnc2O)CCNC[C@H]1Cl, C14H20ClN4O2P**

Rotational constants (GHz): 0.358, 0.209, 0.195

42
C14H20ClN4O2P
C -0.955 1.679 -2.507
P 0.227 0.712 -1.484
C 1.595 1.942 -1.457
C -0.553 0.732 0.237
C 0.467 0.189 1.267
C 0.800 -1.320 1.321
O -0.305 -2.053 1.783
C 1.885 -1.471 2.330
N 2.709 -1.592 3.132
C 1.299 -1.932 0.012
N 0.561 -2.898 -0.493
C 0.958 -3.462 -1.644
C 2.130 -3.070 -2.255
N 2.920 -2.122 -1.729
C 2.502 -1.558 -0.619
O 3.249 -0.594 -0.064
C -1.818 -0.150 0.076
C -2.729 -0.153 1.293
N -3.159 1.219 1.543
C -2.016 2.039 1.906
C -1.066 2.109 0.714
Cl 0.251 3.243 1.180
H -0.502 1.773 -3.494
H -1.136 2.683 -2.124
H -1.902 1.158 -2.629
H 2.124 1.835 -2.405
H 1.245 2.966 -1.356
H 2.297 1.725 -0.656
H 1.407 0.728 1.155
H 0.115 0.416 2.275
H -0.424 -2.778 1.148
H 0.334 -4.240 -2.057
H 2.462 -3.525 -3.177
H 4.041 -0.508 -0.608
H -2.407 0.248 -0.754
H -1.525 -1.163 -0.191
H -3.607 -0.761 1.079
H -2.211 -0.595 2.151
H -3.842 1.244 2.287
H -1.474 1.661 2.783
H -2.349 3.050 2.133
H -1.597 2.593 -0.102